**Fish of single atoms of C and H, C7H8, calculated**

Start (Å):
H (2.89, 0.01, 0.03); C (2.00, 0.53, 0.01); H (1.10, 0.95, -0.06); C (0.16, 1.46, -0.02); H (-0.79, 0.95, 0.01); C (-1.51, 0.22, 0.05); H (-2.26, -0.55, 0.01); C (-3.02, -1.14, -0.10); H (-3.11, -0.05, -0.02); C (-3.09, 1.06, -0.11); H (-2.36, 0.52, 0.04); C (-0.64, -0.98, -0.05); H (0.03, -1.49, 0.06); C (1.13, -0.89, -0.11); H (2.07, -0.35, 0.01)

Relaxed: C5H5 and C2H3
Energy released: 45.4 eV, ±2%


**House of single atoms of P, P16**

Start (Å):
P -3.70 -0.06 -0.01
P -1.96 -0.04 0.07
P -0.30 -0.04 -0.09
P 1.50 -0.00 0.01
P 3.28 -0.00 0.12
P 3.59 1.31 -0.01
P 3.72 2.97 0.02
P 3.58 4.75 -0.05
P 2.68 6.00 0.05
P 1.42 7.26 0.07
P 0.21 8.54 -0.07
P -1.10 7.51 0.02
P -2.26 6.34 0.04
P -3.59 5.11 -0.17
P -3.78 3.64 -0.02
P -3.74 1.69 0.05

Relaxed: P12 and 2 P2
Energy released: 1461 kcal/mol, ±2%